Bonds broken and formed, calculated (gas phase, 298.15 K, bond dissociation enthalpies in kJ/mol, ±2 kJ/mol)

CCCC(CO)SC + O → CCO + CSC(C)CO: ΔH 50 kJ/mol
  broken: C-C in CCCC(CO)SC 367, O-H in O 496
  formed: C-O in CCO 393, C-H in CSC(C)CO 420